Computed bond dissociation enthalpies (gas phase, 298.15 K, some bonds left out, from a machine-learned potential, ±2 kJ/mol):

O=C(O)CC(=O)Oc1ccc([N+](=O)[O-])cc1:

bond	radicals formed	bond dissociation enthalpy (kJ/mol)
C-O	O=[C]CC(=O)Oc1ccc([N+](=O)[O-])cc1 + [OH]	459
C-C	O=[C]O + [CH2]C(=O)Oc1ccc([N+](=O)[O-])cc1	362
C-O	O=[C]CC(=O)O + [O]c1ccc([N+](=O)[O-])cc1	330
C-O	[O]C(=O)CC(=O)O + O=[N+]([O-])c1cc[c]cc1	429
O-H	[O]C(=O)CC(=O)Oc1ccc([N+](=O)[O-])cc1 + [H]	467
C-H	O=C(O)[CH]C(=O)Oc1ccc([N+](=O)[O-])cc1 + [H]	397
C-H	O=C(O)CC(=O)Oc1[c]cc([N+](=O)[O-])cc1 + [H]	483
C-H	O=C(O)CC(=O)Oc1c[c]c([N+](=O)[O-])cc1 + [H]	485
C-N	O=C(O)CC(=O)Oc1cc[c]cc1 + O=[N+][O-]	309

O=C(O)CC(=O)Oc1ccco1:

bond	radicals formed	bond dissociation enthalpy (kJ/mol)
C-O	O=[C]CC(=O)Oc1ccco1 + [OH]	457
C-C	O=[C]O + [CH2]C(=O)Oc1ccco1	356
C-C	[CH2]C(=O)O + O=[C]Oc1ccco1	365
C-O	O=[C]CC(=O)O + [O]c1ccco1	231
C-O	[O]C(=O)CC(=O)O + [c]1ccco1	449
O-H	[O]C(=O)CC(=O)Oc1ccco1 + [H]	464
C-H	O=C(O)[CH]C(=O)Oc1ccco1 + [H]	388
C-H	O=C(O)CC(=O)Oc1[c]cco1 + [H]	508
C-H	O=C(O)CC(=O)Oc1c[c]co1 + [H]	502
C-H	O=C(O)CC(=O)Oc1cc[c]o1 + [H]	506

O=C(O)CC(=O)Oc1cccs1:

bond	radicals formed	bond dissociation enthalpy (kJ/mol)
C-O	O=[C]CC(=O)Oc1cccs1 + [OH]	457
C-C	O=[C]O + [CH2]C(=O)Oc1cccs1	357
C-C	[CH2]C(=O)O + O=[C]Oc1cccs1	358
C-O	O=[C]CC(=O)O + [O]c1cccs1	250
C-O	[O]C(=O)CC(=O)O + [c]1cccs1	423
O-H	[O]C(=O)CC(=O)Oc1cccs1 + [H]	464
C-H	O=C(O)[CH]C(=O)Oc1cccs1 + [H]	388
C-H	O=C(O)CC(=O)Oc1[c]ccs1 + [H]	487
C-H	O=C(O)CC(=O)Oc1c[c]cs1 + [H]	483
C-H	O=C(O)CC(=O)Oc1cc[c]s1 + [H]	494

O=C(O)CC(=O)Oc1ccncc1:

bond	radicals formed	bond dissociation enthalpy (kJ/mol)
C-O	O=[C]CC(=O)Oc1ccncc1 + [OH]	459
C-C	O=[C]O + [CH2]C(=O)Oc1ccncc1	361
C-C	[CH2]C(=O)O + O=[C]Oc1ccncc1	360
C-O	O=[C]CC(=O)O + [O]c1ccncc1	342
C-O	[O]C(=O)CC(=O)O + [c]1ccncc1	425
O-H	[O]C(=O)CC(=O)Oc1ccncc1 + [H]	466
C-H	O=C(O)[CH]C(=O)Oc1ccncc1 + [H]	394
C-H	O=C(O)CC(=O)Oc1[c]cncc1 + [H]	480
C-H	O=C(O)CC(=O)Oc1c[c]ncc1 + [H]	450